A distorted molecule: calculated positions (Å), displacements from the relaxed shape (Å), forces (eV/Å, ±0.009) and work on the way back, half of force times distance (eV); atoms in the order of the SMILES, hydrogens last

S[C@H]1CC[C@@H](c2ccncc2)C1

25
positions, displacements, forces, work
S -2.276 0.838 -2.006 0.000 0.000 0.000 -0.010 0.035 0.020 0.000
C -2.359 -0.423 -0.693 0.000 0.000 0.000 0.050 0.069 -0.072 0.000
C -1.633 -1.714 -1.076 0.000 0.000 0.000 1.709 4.277 -3.703 0.000
C -0.167 -1.382 -0.831 0.000 0.000 0.000 0.009 0.075 -0.062 0.000
C -0.193 -0.615 0.503 0.000 0.000 0.000 0.011 0.016 -0.010 0.000
C 0.992 0.289 0.696 0.000 0.000 0.000 -0.018 -0.027 0.016 0.000
C 1.917 0.070 1.710 0.000 0.000 0.000 0.008 0.014 -0.009 0.000
C 3.008 0.924 1.839 0.000 0.000 0.000 0.009 -0.003 0.024 0.000
N 3.234 1.966 1.038 0.000 0.000 0.000 -0.001 0.004 -0.008 0.000
C 2.341 2.172 0.063 0.000 0.000 0.000 0.027 0.025 -0.001 0.000
C 1.224 1.377 -0.146 0.000 0.000 0.000 -0.032 -0.005 -0.027 0.000
C -1.564 0.115 0.515 0.000 0.000 0.000 -0.008 0.010 -0.023 0.000
H -2.868 0.119 -2.967 0.000 0.000 0.000 -0.001 -0.005 -0.008 0.000
H -3.406 -0.586 -0.451 0.000 0.000 0.000 0.002 -0.014 0.004 0.000
H -1.847 -2.036 -2.093 0.000 0.000 0.000 0.038 0.085 -0.067 0.000
H -1.916 -2.412 -0.477 0.038 0.095 -0.082 -1.820 -4.516 3.879 0.408
H 0.476 -2.259 -0.785 0.000 0.000 0.000 0.001 -0.013 0.003 0.000
H 0.202 -0.733 -1.624 0.000 0.000 0.000 0.027 0.007 0.003 0.000
H -0.189 -1.346 1.314 0.000 0.000 0.000 0.004 -0.006 0.012 0.000
H 1.795 -0.756 2.398 0.000 0.000 0.000 -0.002 -0.001 0.003 0.000
H 3.734 0.764 2.626 0.000 0.000 0.000 -0.009 -0.001 -0.011 0.000
H 2.533 3.019 -0.583 0.000 0.000 0.000 -0.004 -0.012 0.008 0.000
H 0.546 1.604 -0.960 0.000 0.000 0.000 0.011 -0.006 0.012 0.000
H -2.099 -0.101 1.438 0.000 0.000 0.000 -0.005 0.006 0.017 0.000
H -1.444 1.198 0.466 0.000 0.000 0.000 0.003 -0.012 0.002 0.000

Sum of the work: 0.408 eV. Energy above the relaxed shape: 0.358 eV